Tautomers, calculated (gas phase, 298.15 K, from a machine-learned potential, ±2 kJ/mol):

tautomer A: tautomer B; ΔH (A to B) (kJ/mol); ΔG (A to B) (kJ/mol)
- C#CCC(O)=CS(C)(=O)=O: C#CCC(=O)CS(C)(=O)=O; -13; -16
- C#CC=C(O)CS(C)(=O)=O: C#CCC(=O)CS(C)(=O)=O; -9; -12
- S=c1ccc(-c2ccccc2)n[nH]1: Sc1ccc(-c2ccccc2)nn1; 20; 18
- CC(C)(C)C1CCC(=O)C1O: CC(C)(C)C1CCC(O)C1=O; -1; 0
- CC(C)(C)C1CCC(O)=C1O: CC(C)(C)C1CCC(O)C1=O; -44; -41
- CC(C)(C)C1CC=C(O)C1O: CC(C)(C)C1CCC(O)C1=O; -46; -45
- CC(C)(C)C1=C(O)C(O)CC1: CC(C)(C)C1CCC(O)C1=O; -43; -42
- O=CC1CCC(=[N+]([O-])O)CC1: O=CC1CCC([N+](=O)[O-])CC1; -51; -50
- O=[N+]([O-])C1CCC(=CO)CC1: O=CC1CCC([N+](=O)[O-])CC1; -32; -32
- [O-][N+](O)=C1CCC(=CO)CC1: O=CC1CCC([N+](=O)[O-])CC1; -82; -83